Effects of one substituent, computed (gas phase, 298.15 K, ±2 kJ/mol)

Bond dissociation enthalpy

substituent: molecule, product, bond dissociation enthalpy (kJ/mol)
silyl: [SiH3]C1CCN=N1, [SiH3]C1[CH]CN=N1 + [H], 402.4
tert-butyl: CC(C)(C)C1CCN=N1, CC(C)(C)C1[CH]CN=N1 + [H], 409.3
ethyl: CCC1CCN=N1, CCC1[CH]CN=N1 + [H], 411.4
4-aminophenyl: Nc1ccc(C2CCN=N2)cc1, Nc1ccc(C2[CH]CN=N2)cc1 + [H], 412.0
cyclopropyl: C1CC(C2CC2)N=N1, [CH]1CN=NC1C1CC1 + [H], 412.8
4-pyridyl: c1cc(C2CCN=N2)ccn1, [CH]1CN=NC1c1ccncc1 + [H], 413.6
hydroxymethyl: OCC1CCN=N1, OCC1[CH]CN=N1 + [H], 414.0
chloromethyl: ClCC1CCN=N1, ClCC1[CH]CN=N1 + [H], 414.2
trifluoromethyl: FC(F)(F)C1CCN=N1, FC(F)(F)C1[CH]CN=N1 + [H], 415.3
nitro: O=[N+]([O-])C1CCN=N1, O=[N+]([O-])C1[CH]CN=N1 + [H], 416.5
trifluoromethoxy: FC(F)(F)OC1CCN=N1, FC(F)(F)OC1[CH]CN=N1 + [H], 418.5
hydroxy: OC1CCN=N1, OC1[CH]CN=N1 + [H], 419.0

Proton affinity

substituent: molecule, product, proton affinity (kJ/mol)
nitro: O=[N+]([O-])c1cnccc1F, O=[N+]([O-])c1c[nH+]ccc1F, 859.1
trifluoromethyl: Fc1ccncc1C(F)(F)F, Fc1cc[nH+]cc1C(F)(F)F, 879.1
bromo: Fc1ccncc1Br, Fc1cc[nH+]cc1Br, 897.6
carboxy: O=C(O)c1cnccc1F, O=C(O)c1c[nH+]ccc1F, 900.2
methoxycarbonyl: COC(=O)c1cnccc1F, COC(=O)c1c[nH+]ccc1F, 912.2
mercapto: Fc1ccncc1S, Fc1cc[nH+]cc1S, 913.6
acetoxy: CC(=O)Oc1cnccc1F, CC(=O)Oc1c[nH+]ccc1F, 917.4
methoxy: COc1cnccc1F, COc1c[nH+]ccc1F, 929.2
isopropyl: CC(C)c1cnccc1F, CC(C)c1c[nH+]ccc1F, 935.0
cyclopropyl: Fc1ccncc1C1CC1, Fc1cc[nH+]cc1C1CC1, 936.5
hydroxymethyl: OCc1cnccc1F, OCc1c[nH+]ccc1F, 938.8
benzyl: Fc1ccncc1Cc1ccccc1, Fc1cc[nH+]cc1Cc1ccccc1, 943.7